## Torsional energies, calculated (gas phase, the rest relaxed at each angle, atoms numbered as in the SMILES, hydrogens last, ±0.4 kJ/mol)

### C#CCC(=C)[C@@H]1CO1

C3-C4-C6-C7 angle (degrees): torsional energy (kJ/mol)
0: 11
30: 8
60: 8
90: 12
120: 7
150: 6
180: 11
210: 7
240: 1
270: 2
300: 15
330: 18

### O=[N+]([O-])CCBr

N2-C4-C5-Br6 angle (degrees): torsional energy (kJ/mol)
0: 27
30: 15
60: 0
90: 5
120: 18
150: 9
180: 1
210: 9
240: 18
270: 5
300: 0
330: 15